Conformers, calculated (isolated molecules, atoms numbered as in the SMILES, hydrogens last, ±0.1 kcal/mol)

N#CC/C(CCl)=N\O:

conformer,shape,relative energy (kcal/mol)
1,C2-C3-C4-C5 -40°; C3-C4-C5-Cl6 -61°; C4-N7-O8-H13 -179°,0.00
2,C2-C3-C4-C5 108°; C3-C4-C5-Cl6 -58°; C4-N7-O8-H13 178°,1.41

C=C[C@H]1CCCC[C@H](NC)CN1:

conformer,shape,relative energy (kcal/mol)
1,C1-C2-C3-C4 117°; C7-C8-N9-C10 59°,0.00
2,C1-C2-C3-C4 117°; C7-C8-N9-C10 165°,0.21
3,C1-C2-C3-C4 -111°; C7-C8-N9-C10 168°,0.88
4,C1-C2-C3-C4 -112°; C7-C8-N9-C10 67°,0.97
5,C1-C2-C3-C4 119°; C7-C8-N9-C10 67°,1.23

C=C[C@H]1CCCC[C@@H](NC)CN1:

conformer,shape,relative energy (kcal/mol)
1,C1-C2-C3-C4 117°; C7-C8-N9-C10 -61°,0.00
2,C1-C2-C3-C4 -125°; C7-C8-N9-C10 -157°,0.26
3,C1-C2-C3-C4 -126°; C7-C8-N9-C10 -72°,0.72
4,C1-C2-C3-C4 118°; C7-C8-N9-C10 -72°,0.86
5,C1-C2-C3-C4 115°; C7-C8-N9-C10 -165°,1.24

C=C(C)C(=O)CC(=O)c1ccc(Cl)cc1:

conformer,shape,relative energy (kcal/mol)
1,C1-C2-C4-O5 179°; C2-C4-C6-C7 -70°; C4-C6-C7-O8 111°; C6-C7-C9-C10 -2°,0.00
2,C1-C2-C4-O5 179°; C2-C4-C6-C7 179°; C4-C6-C7-O8 105°; C6-C7-C9-C10 3°,2.06
3,C1-C2-C4-O5 178°; C2-C4-C6-C7 -178°; C4-C6-C7-O8 -107°; C6-C7-C9-C10 -1°,2.06
4,C1-C2-C4-O5 177°; C2-C4-C6-C7 -77°; C4-C6-C7-O8 -2°; C6-C7-C9-C10 2°,2.21
5,C1-C2-C4-O5 -18°; C2-C4-C6-C7 -74°; C4-C6-C7-O8 104°; C6-C7-C9-C10 3°,2.41

c1ccc(CNc2nncnc2NCc2cnnnc2)cc1:

conformer,shape,relative energy (kcal/mol)
1,C3-C4-C5-N6 -29°; C4-C5-N6-C7 -109°; C5-N6-C7-N8 -125°; N11-C12-N13-C14 -10°; C12-N13-C14-C15 174°,0.00
2,C3-C4-C5-N6 78°; C4-C5-N6-C7 176°; C5-N6-C7-N8 7°; N11-C12-N13-C14 7°; C12-N13-C14-C15 -79°,0.83
3,C3-C4-C5-N6 93°; C4-C5-N6-C7 -80°; C5-N6-C7-N8 -9°; N11-C12-N13-C14 -6°; C12-N13-C14-C15 -79°,1.22
4,C3-C4-C5-N6 -89°; C4-C5-N6-C7 -83°; C5-N6-C7-N8 -8°; N11-C12-N13-C14 -8°; C12-N13-C14-C15 -74°,1.24
5,C3-C4-C5-N6 96°; C4-C5-N6-C7 -71°; C5-N6-C7-N8 -86°; N11-C12-N13-C14 14°; C12-N13-C14-C15 -83°,1.64